Conformers, calculated (gas phase, atoms numbered as in the SMILES, hydrogens last, from a machine-learned potential, ±0.4 kJ/mol):

N#CCC[C@@H](Cl)[C@@H]1CO1:

| conformer | shape | energy above the lowest (kJ/mol) |
| --- | --- | --- |
| 1 | C2-C3-C4-C5 59°; C3-C4-C5-Cl6 63°; C4-C5-C7-C8 142° | 0.00 |
| 2 | C2-C3-C4-C5 -62°; C3-C4-C5-Cl6 174°; C4-C5-C7-C8 145° | 2.13 |
| 3 | C2-C3-C4-C5 180°; C3-C4-C5-Cl6 64°; C4-C5-C7-C8 145° | 2.84 |
| 4 | C2-C3-C4-C5 -178°; C3-C4-C5-Cl6 178°; C4-C5-C7-C8 150° | 4.22 |
| 5 | C2-C3-C4-C5 -70°; C3-C4-C5-Cl6 -54°; C4-C5-C7-C8 139° | 7.63 |

N#CCC[C@@H](Cl)[C@H]1CO1:

| conformer | shape | energy above the lowest (kJ/mol) |
| --- | --- | --- |
| 1 | C2-C3-C4-C5 60°; C3-C4-C5-Cl6 66°; C4-C5-C7-C8 -26° | 0.00 |
| 2 | C2-C3-C4-C5 61°; C3-C4-C5-Cl6 62°; C4-C5-C7-C8 -136° | 0.10 |
| 3 | C2-C3-C4-C5 -56°; C3-C4-C5-Cl6 178°; C4-C5-C7-C8 97° | 2.52 |
| 4 | C2-C3-C4-C5 180°; C3-C4-C5-Cl6 -63°; C4-C5-C7-C8 -147° | 2.88 |
| 5 | C2-C3-C4-C5 -61°; C3-C4-C5-Cl6 163°; C4-C5-C7-C8 -47° | 3.77 |

C=C[C@@H]([SiH3])OC/C=C\C1CCC1:

| conformer | shape | energy above the lowest (kJ/mol) |
| --- | --- | --- |
| 1 | C1-C2-C3-Si4 -104°; C2-C3-O5-C6 78°; C3-O5-C6-C7 -171°; O5-C6-C7-C8 112°; C7-C8-C9-C10 -126° | 0.00 |
| 2 | C1-C2-C3-Si4 108°; C2-C3-O5-C6 67°; C3-O5-C6-C7 175°; O5-C6-C7-C8 123°; C7-C8-C9-C10 -133° | 2.85 |
| 3 | C1-C2-C3-Si4 107°; C2-C3-O5-C6 67°; C3-O5-C6-C7 -178°; O5-C6-C7-C8 -131°; C7-C8-C9-C10 134° | 3.59 |
| 4 | C1-C2-C3-Si4 -105°; C2-C3-O5-C6 80°; C3-O5-C6-C7 82°; O5-C6-C7-C8 116°; C7-C8-C9-C10 125° | 6.67 |
| 5 | C1-C2-C3-Si4 -105°; C2-C3-O5-C6 80°; C3-O5-C6-C7 -164°; O5-C6-C7-C8 -7°; C7-C8-C9-C10 -157° | 6.68 |

NCc1ccsc1OCc1nnnn1C(F)F:

| conformer | shape | energy above the lowest (kJ/mol) |
| --- | --- | --- |
| 1 | H18-N1-C2-C3 -72°; N1-C2-C3-C4 -54°; S6-C7-O8-C9 59°; C7-O8-C9-C10 64°; O8-C9-C10-N11 25° | 0.00 |
| 2 | H18-N1-C2-C3 56°; N1-C2-C3-C4 -75°; S6-C7-O8-C9 50°; C7-O8-C9-C10 61°; O8-C9-C10-N11 29° | 0.97 |
| 3 | H18-N1-C2-C3 63°; N1-C2-C3-C4 113°; S6-C7-O8-C9 31°; C7-O8-C9-C10 174°; O8-C9-C10-N11 129° | 3.36 |
| 4 | H18-N1-C2-C3 63°; N1-C2-C3-C4 49°; S6-C7-O8-C9 20°; C7-O8-C9-C10 67°; O8-C9-C10-N11 -135° | 3.41 |
| 5 | H18-N1-C2-C3 55°; N1-C2-C3-C4 -102°; S6-C7-O8-C9 -77°; C7-O8-C9-C10 176°; O8-C9-C10-N11 -127° | 3.61 |

O=C(c1ccnnc1)[C@@H]1CC[C@@H]2NCSC[C@@H]21:

| conformer | shape | energy above the lowest (kJ/mol) |
| --- | --- | --- |
| 1 | O1-C2-C3-C4 4°; O1-C2-C9-C10 14°; C11 on C12 axial; C9 on C17 equatorial | 0.00 |
| 2 | O1-C2-C3-C4 -180°; O1-C2-C9-C10 15°; C11 on C12 axial; C9 on C17 equatorial | 2.45 |
| 3 | O1-C2-C3-C4 -22°; O1-C2-C9-C10 124°; C11 on C12 axial; C9 on C17 equatorial | 8.56 |
| 4 | O1-C2-C3-C4 155°; O1-C2-C9-C10 124°; C11 on C12 axial; C9 on C17 equatorial | 10.95 |
| 5 | O1-C2-C3-C4 36°; O1-C2-C9-C10 -161°; C11 on C12 equatorial; C9 on C17 axial | 14.03 |

O=C(c1ccnnc1)[C@@H]1CC[C@@H]2NCSC[C@H]21:

| conformer | shape | energy above the lowest (kJ/mol) |
| --- | --- | --- |
| 1 | O1-C2-C3-C4 -6°; O1-C2-C9-C10 111°; C11 on C12 equatorial; C9 on C17 equatorial | 0.00 |
| 2 | O1-C2-C3-C4 -2°; O1-C2-C9-C10 107°; C11 on C12 equatorial; C9 on C17 equatorial | 0.07 |
| 3 | O1-C2-C3-C4 3°; O1-C2-C9-C10 31°; C11 on C12 equatorial; C9 on C17 equatorial | 1.90 |
| 4 | O1-C2-C3-C4 8°; O1-C2-C9-C10 26°; C11 on C12 equatorial; C9 on C17 equatorial | 2.09 |
| 5 | O1-C2-C3-C4 171°; O1-C2-C9-C10 113°; C11 on C12 equatorial; C9 on C17 equatorial | 2.51 |